Bonds broken and formed, calculated (isolated molecules, 298.15 K, bond dissociation enthalpies in kcal/mol, ±0.7 kcal/mol)

Clc1ccc(COC=Cc2ccccc2)cc1 + water (O) -> OCc1ccc(Cl)cc1 + OC=Cc1ccccc1; broken C-O in Clc1ccc(COC=Cc2ccccc2)cc1 43.8, O-H in water (O) 118.6; formed C-O in OCc1ccc(Cl)cc1 80.4, O-H in OC=Cc1ccccc1 77.2; ΔH 162.4 - 157.6 = 4.8 kcal/mol